**Calculated conformers (gas phase, atoms numbered as in the SMILES, hydrogens last, from a machine-learned potential, ±0.4 kJ/mol)**

COC(=O)[C@@H]1c2onnc2S[C@@H]1N

conformer	shape	ΔE (kJ/mol)
1	C1-O2-C3-O4 -2°; O2-C3-C5-C6 -77°; S11-C12-N13-H19 66°; hydrogen bond N13-H···O4 2.17 Å	0.0
2	C1-O2-C3-O4 1°; O2-C3-C5-C6 65°; S11-C12-N13-H19 72°	4.4
3	C1-O2-C3-O4 -1°; O2-C3-C5-C6 -3°; S11-C12-N13-H19 -94°; hydrogen bond N13-H···O4 2.15 Å	8.3

COC(=O)[C@@H]1c2onnc2S[C@H]1N

conformer	shape	ΔE (kJ/mol)
1	C1-O2-C3-O4 0°; O2-C3-C5-C6 -38°; S11-C12-N13-H19 55°	0.0
2	C1-O2-C3-O4 0°; O2-C3-C5-C6 173°; S11-C12-N13-H19 -62°	4.4
3	C1-O2-C3-O4 1°; O2-C3-C5-C6 58°; S11-C12-N13-H19 -60°	7.6
4	C1-O2-C3-O4 0°; O2-C3-C5-C6 -20°; S11-C12-N13-H19 -49°	11.1
5	C1-O2-C3-O4 0°; O2-C3-C5-C6 -18°; S11-C12-N13-H19 -176°	12.4